# Calculated geometry (isolated molecules, Å, at the energy minimum)

24
C6H15NSSi
H 2.23 0.06 2.88
H 0.10 2.50 0.08
H -0.18 -0.67 -1.39
H -1.36 -1.99 -1.45
H -0.48 -0.67 2.20
N -1.25 -1.10 0.41
H 1.74 2.47 -0.58
C 0.84 1.87 -0.42
H -4.69 -0.09 -1.59
C 2.00 0.92 2.24
S -2.35 0.16 -1.70
H 2.67 -1.63 0.32
C 2.46 -0.74 -0.27
H 2.93 1.48 2.08
H 2.09 -1.07 -1.24
H 1.32 1.57 2.79
H 3.40 -0.22 -0.43
H -3.91 -1.67 -1.79
C -0.32 -0.57 1.12
Si 1.26 0.38 0.62
H 0.44 1.60 -1.40
C -3.86 -0.71 -1.27
C -1.15 -1.01 -1.03
H -3.91 -0.87 -0.19

Structure: CSC/N=C\[Si](C)(C)C

16
C5H5F2NO3
H -1.88 1.40 1.40
H -2.54 -0.09 0.78
O 2.45 -0.69 -0.46
C -0.81 -0.34 2.01
H 1.04 -0.89 1.30
O -0.67 0.75 -0.79
N 0.19 -0.41 1.01
C 0.20 0.10 -0.25
C -2.08 0.36 1.66
F 0.67 -0.77 -3.09
H -2.74 0.30 2.52
C 1.47 0.15 -2.49
C 1.50 -0.21 -1.00
F 2.70 0.04 -2.99
H 1.07 1.14 -2.68
O -0.57 -0.84 3.07

Structure: CC(=O)NC(=O)C(=O)C(F)F

26
C12H11NO2
C -2.20 -0.24 -0.63
C -1.69 -0.74 0.70
C -0.98 0.18 1.57
H 1.88 2.84 -1.63
H 0.96 -1.93 -0.74
H -0.32 1.89 -2.18
H 3.17 -0.98 -0.19
C 0.44 1.26 -1.74
C -1.22 -0.64 -1.75
H -1.05 -2.01 2.47
O -1.84 -1.93 1.01
H -0.83 1.21 1.29
H -2.31 0.84 -0.60
C 2.41 -0.35 -0.63
H -1.61 -0.28 -2.69
C 1.68 1.80 -1.43
H 3.63 1.41 -0.62
O -0.53 -1.53 3.16
C -0.44 -0.29 2.73
H -1.17 -1.73 -1.80
H -3.17 -0.70 -0.81
C 0.16 -0.09 -1.50
C 0.31 0.60 3.59
N 0.90 1.32 4.26
C 2.67 0.99 -0.87
C 1.16 -0.89 -0.94

Structure: N#C/C(O)=C/C(=O)CCc1ccccc1

25
C9H15N
C -1.63 2.57 0.21
H 0.58 3.05 0.41
H 1.62 0.25 -1.16
C 0.54 0.14 -1.04
C 0.81 -2.90 1.24
H 2.08 -1.84 -0.23
C -0.04 -1.10 -1.63
C -1.76 1.36 -0.74
N 0.12 -0.96 -0.18
H 0.03 1.55 1.20
H -2.40 1.45 -1.61
H -0.25 -3.06 1.36
C -0.23 1.42 -0.95
H -1.77 3.51 -0.33
C -0.13 2.23 0.36
H -2.02 0.46 -0.18
C 1.39 -1.65 1.86
H -1.06 -1.09 -1.98
H 1.42 -3.79 1.20
H 0.01 2.05 -1.81
H 2.39 -1.70 2.25
C 1.19 -1.74 0.38
H -2.24 2.58 1.10
H 0.70 -1.01 2.40
H 0.63 -1.78 -2.13

Structure: C1CC([C@@H]2C[N@@]2C2CC2)C1

25
C9H15N
H 1.26 1.33 1.49
H -1.48 1.31 -3.32
C -1.08 0.25 0.59
H -0.45 -0.02 -4.02
H -0.03 -1.92 2.76
H -1.35 1.06 1.27
N -1.35 0.59 -0.81
H -0.25 -0.20 3.13
H 2.18 0.32 0.35
C 1.78 -0.58 2.41
H -2.00 -1.45 -0.44
C 0.28 -0.91 2.49
C 0.15 -0.48 1.01
C 0.51 1.13 -2.37
H -3.21 -0.16 0.02
H 1.51 0.80 -2.65
H 0.45 2.12 -1.97
C -2.17 -0.42 -0.15
H 0.33 -1.35 0.37
H -0.08 -0.90 -1.72
H 2.36 -1.46 2.12
C -0.65 0.64 -3.19
C 1.47 0.31 1.18
H 2.25 -0.12 3.27
C -0.43 0.12 -1.81

Structure: C1CC([C@@H]2C[N@]2C2CC2)C1

24
C11H12O
H 2.21 -0.14 -1.13
C -0.33 -0.15 -0.31
C -4.08 -0.53 -0.10
C 4.49 0.52 -0.05
H -1.72 0.22 1.24
C 2.09 0.21 -0.11
H 2.58 1.99 2.05
C 0.85 0.25 0.42
H 4.55 0.16 -1.07
O -2.65 -0.95 -1.77
H 4.20 1.37 2.38
H 2.77 0.35 2.64
H -5.88 -1.17 -1.29
H -4.46 -0.24 0.87
C -2.77 -0.51 -0.48
H 0.70 0.60 1.44
C -3.91 -1.25 -2.20
H -3.99 -1.61 -3.20
C 3.31 0.61 0.58
C 3.21 1.11 1.99
H -0.20 -0.50 -1.33
C -1.57 -0.12 0.22
H 5.41 0.81 0.43
C -4.82 -1.02 -1.22

Structure: C=C(C)/C=C/C=C/c1ccco1